# Proton affinities of C=CC(Br)C=O (calculated, isolated molecules, 298.15 K, ±0.4 kcal/mol)

ion formed,atom,proton affinity (kcal/mol)
C=CC(Br)C=[OH+],O,186.0